Computed bond lengths and angles (gas phase, atoms numbered as in the SMILES, hydrogens last)

NC(=O)[C@H](CC=O)N=O:

| bond | length (Å) |
| --- | --- |
| N1-C2 | 1.350 |
| C2=O3 | 1.214 |
| C2-C4 | 1.530 |
| C4-C5 | 1.506 |
| C5-C6 | 1.503 |
| C6=O7 | 1.207 |
| C4-N8 | 1.496 |
| N8=O9 | 1.203 |
| N1-H10 | 1.003 |
| N1-H11 | 1.003 |
| C4-H12 | 1.096 |
| C5-H13 | 1.092 |
| C5-H14 | 1.091 |
| C6-H15 | 1.102 |

| angle | value (degrees) |
| --- | --- |
| N1-C2-O3 | 123.9 |
| N1-C2-C4 | 115.3 |
| O3-C2-C4 | 120.8 |
| C2-C4-C5 | 113.0 |
| C2-C4-N8 | 109.1 |
| C5-C4-N8 | 114.6 |
| C4-C5-C6 | 112.6 |
| C5-C6-O7 | 123.8 |
| C4-N8-O9 | 114.3 |

COC(=O)N1CCC[C@H]2CCN[C@H]21:

| bond | length (Å) |
| --- | --- |
| C1-O2 | 1.428 |
| O2-C3 | 1.349 |
| C3=O4 | 1.214 |
| C3-N5 | 1.364 |
| N5-C6 | 1.461 |
| C6-C7 | 1.518 |
| C7-C8 | 1.520 |
| C8-C9 | 1.525 |
| C9-C10 | 1.527 |
| C10-C11 | 1.536 |
| C11-N12 | 1.473 |
| N12-C13 | 1.464 |
| C13-N5 | 1.452 |
| C13-C9 | 1.527 |
| C1-H14 | 1.084 |
| C1-H15 | 1.087 |
| C1-H16 | 1.087 |
| C6-H17 | 1.095 |
| C6-H18 | 1.084 |
| C7-H19 | 1.090 |
| C7-H20 | 1.093 |
| C8-H21 | 1.093 |
| C8-H22 | 1.091 |
| C9-H23 | 1.091 |
| C10-H24 | 1.091 |
| C10-H25 | 1.089 |
| C11-H26 | 1.092 |
| C11-H27 | 1.090 |
| N12-H28 | 1.009 |
| C13-H29 | 1.091 |

| angle | value (degrees) |
| --- | --- |
| C1-O2-C3 | 113.7 |
| O2-C3-O4 | 123.0 |
| O2-C3-N5 | 112.2 |
| O4-C3-N5 | 124.8 |
| C3-N5-C6 | 121.1 |
| C3-N5-C13 | 114.7 |
| C6-N5-C13 | 117.8 |
| N5-C6-C7 | 110.1 |
| C6-C7-C8 | 110.2 |
| C7-C8-C9 | 110.5 |
| C8-C9-C10 | 112.4 |
| C8-C9-C13 | 111.9 |
| C10-C9-C13 | 100.8 |
| C9-C10-C11 | 103.3 |

COC(=O)N1CCC[C@H]2CCN[C@@H]21:

| bond | length (Å) |
| --- | --- |
| C1-O2 | 1.429 |
| O2-C3 | 1.348 |
| C3=O4 | 1.213 |
| C3-N5 | 1.371 |
| N5-C6 | 1.473 |
| C6-C7 | 1.522 |
| C7-C8 | 1.527 |
| C8-C9 | 1.511 |
| C9-C10 | 1.523 |
| C10-C11 | 1.548 |
| C11-N12 | 1.475 |
| N12-C13 | 1.444 |
| C13-N5 | 1.458 |
| C13-C9 | 1.519 |
| C1-H14 | 1.087 |
| C1-H15 | 1.087 |
| C1-H16 | 1.084 |
| C6-H17 | 1.098 |
| C6-H18 | 1.084 |
| C7-H19 | 1.092 |
| C7-H20 | 1.091 |
| C8-H21 | 1.091 |
| C8-H22 | 1.094 |
| C9-H23 | 1.094 |
| C10-H24 | 1.088 |
| C10-H25 | 1.091 |
| C11-H26 | 1.093 |
| C11-H27 | 1.089 |
| N12-H28 | 1.009 |
| C13-H29 | 1.109 |

| angle | value (degrees) |
| --- | --- |
| C1-O2-C3 | 113.7 |
| O2-C3-O4 | 122.7 |
| O2-C3-N5 | 111.8 |
| O4-C3-N5 | 125.5 |
| C3-N5-C6 | 117.5 |
| C3-N5-C13 | 116.0 |
| C6-N5-C13 | 112.8 |
| N5-C6-C7 | 112.7 |
| C6-C7-C8 | 111.9 |
| C7-C8-C9 | 106.8 |
| C8-C9-C10 | 120.4 |
| C8-C9-C13 | 112.1 |
| C10-C9-C13 | 100.7 |
| C9-C10-C11 | 103.1 |

CCCOCC(C)=O:

| bond | length (Å) |
| --- | --- |
| C1-C2 | 1.521 |
| C2-C3 | 1.511 |
| C3-O4 | 1.416 |
| O4-C5 | 1.404 |
| C5-C6 | 1.517 |
| C6-C7 | 1.501 |
| C6=O8 | 1.210 |
| C1-H9 | 1.090 |
| C1-H10 | 1.088 |
| C1-H11 | 1.088 |
| C2-H12 | 1.092 |
| C2-H13 | 1.091 |
| C3-H14 | 1.096 |
| C3-H15 | 1.098 |
| C5-H16 | 1.098 |
| C5-H17 | 1.095 |
| C7-H18 | 1.090 |
| C7-H19 | 1.089 |
| C7-H20 | 1.085 |

| angle | value (degrees) |
| --- | --- |
| C1-C2-C3 | 112.6 |
| C2-C3-O4 | 108.8 |
| C3-O4-C5 | 111.9 |
| O4-C5-C6 | 110.9 |
| C5-C6-C7 | 117.9 |
| C5-C6-O8 | 119.0 |
| C7-C6-O8 | 123.2 |

O=C(CBr)CCCO:

| bond | length (Å) |
| --- | --- |
| O1=C2 | 1.211 |
| C2-C3 | 1.509 |
| C3-Br4 | 1.945 |
| C2-C5 | 1.514 |
| C5-C6 | 1.524 |
| C6-C7 | 1.518 |
| C7-O8 | 1.423 |
| C3-H9 | 1.086 |
| C3-H10 | 1.083 |
| C5-H11 | 1.091 |
| C5-H12 | 1.091 |
| C6-H13 | 1.091 |
| C6-H14 | 1.091 |
| C7-H15 | 1.089 |
| C7-H16 | 1.093 |
| O8-H17 | 0.961 |

| angle | value (degrees) |
| --- | --- |
| O1-C2-C3 | 119.9 |
| O1-C2-C5 | 122.0 |
| C3-C2-C5 | 118.1 |
| C2-C3-Br4 | 109.8 |
| C2-C5-C6 | 111.4 |
| C5-C6-C7 | 111.3 |
| C6-C7-O8 | 112.4 |

COC(=O)S[C@]1(Nc2cc(S(N)(=O)=O)cnn2)N[C@H]1[N+](=O)[O-]:

| bond | length (Å) |
| --- | --- |
| C1-O2 | 1.439 |
| O2-C3 | 1.329 |
| C3=O4 | 1.207 |
| C3-S5 | 1.768 |
| S5-C6 | 1.802 |
| C6-N7 | 1.414 |
| N7-C8 | 1.382 |
| C8:C9 | 1.408 |
| C9:C10 | 1.365 |
| C10-S11 | 1.767 |
| S11-N12 | 1.633 |
| S11=O13 | 1.425 |
| S11=O14 | 1.424 |
| C10:C15 | 1.403 |
| C15:N16 | 1.321 |
| N16:N17 | 1.338 |
| C6-N18 | 1.447 |
| N18-C19 | 1.430 |
| C19-N20 | 1.480 |
| N20=O21 | 1.219 |
| N20-O22 | 1.220 |
| C19-C6 | 1.491 |
| N17:C8 | 1.327 |
| C1-H23 | 1.086 |
| C1-H24 | 1.086 |
| C1-H25 | 1.083 |
| N7-H26 | 1.011 |
| C9-H27 | 1.081 |
| N12-H28 | 1.009 |
| N12-H29 | 1.009 |
| C15-H30 | 1.080 |
| N18-H31 | 1.017 |
| C19-H32 | 1.078 |

| angle | value (degrees) |
| --- | --- |
| C1-O2-C3 | 114.4 |
| O2-C3-O4 | 125.2 |
| O2-C3-S5 | 109.1 |
| O4-C3-S5 | 125.7 |
| C3-S5-C6 | 96.8 |
| S5-C6-N7 | 117.9 |
| S5-C6-N18 | 111.2 |
| S5-C6-C19 | 118.1 |
| N7-C6-N18 | 121.0 |
| N7-C6-C19 | 116.9 |
| N18-C6-C19 | 58.2 |
| C6-N7-C8 | 120.2 |
| N7-C8-C9 | 119.7 |
| N7-C8-N17 | 117.0 |